Bonds broken and formed, calculated (gas phase, 298.15 K, bond dissociation enthalpies in kJ/mol, from a machine-learned potential, ±2 kJ/mol)

CC(=O)NCNC(=O)CCc1ccccc1 + C → CCNC(C)=O + NC(=O)CCc1ccccc1: ΔH 19.6 kJ/mol
  broken: C-N in CC(=O)NCNC(=O)CCc1ccccc1 401.3, C-H in C 438.0
  formed: C-C in CCNC(C)=O 349.8, N-H in NC(=O)CCc1ccccc1 469.9

CC(=O)NCNC(=O)CN + BrBr → CC(=O)NCNC(=O)C(N)Br + Br: ΔH -58.0 kJ/mol
  broken: C-H in CC(=O)NCNC(=O)CN 357.8, Br-Br in BrBr 192.5
  formed: C-Br in CC(=O)NCNC(=O)C(N)Br 243.6, H-Br in Br 364.7

CC(=O)NCOC(F)(F)F + C → CCOC(F)(F)F + CC(N)=O: ΔH -6.8 kJ/mol
  broken: C-N in CC(=O)NCOC(F)(F)F 407.1, C-H in C 438.0
  formed: C-C in CCOC(F)(F)F 385.0, N-H in CC(N)=O 466.9